# Proton affinities of CS(=O)CCC(C)(C)C, computed (gas phase, 298.15 K, machine-learned potential, ±0.5 kcal/mol)

ion formed: atom | proton affinity (kcal/mol)
CS(=[OH+])CCC(C)(C)C: O | 216.3